Conformers (calculated, isolated molecules, atoms numbered as in the SMILES, hydrogens last, machine-learned potential, ±0.4 kJ/mol)

**C=C(c1c(Cl)sc([N+](=O)[O-])c1OC(F)(F)F)C(C)C**

| conformer | shape | energy above the lowest (kJ/mol) |
| --- | --- | --- |
| 1 | C1-C2-C3-C4 -60°; S6-C7-N8-O9 -175°; C7-C11-O12-C13 92°; C11-O12-C13-F14 -51°; C1-C2-C17-C18 -9° | 0.00 |
| 2 | C1-C2-C3-C4 82°; S6-C7-N8-O9 -9°; C7-C11-O12-C13 -86°; C11-O12-C13-F14 -66°; C1-C2-C17-C18 -115° | 3.83 |
| 3 | C1-C2-C3-C4 128°; S6-C7-N8-O9 4°; C7-C11-O12-C13 90°; C11-O12-C13-F14 -44°; C1-C2-C17-C18 124° | 4.38 |
| 4 | C1-C2-C3-C4 -125°; S6-C7-N8-O9 180°; C7-C11-O12-C13 -90°; C11-O12-C13-F14 32°; C1-C2-C17-C18 -122° | 4.48 |

**CC[C@H](NC(=O)c1ccccc1)c1ccccc1**

| conformer | shape | energy above the lowest (kJ/mol) |
| --- | --- | --- |
| 1 | C1-C2-C3-N4 -173°; C2-C3-N4-C5 80°; C3-N4-C5-O6 -6°; N4-C5-C7-C8 -159°; C2-C3-C13-C14 -118° | 0.00 |
| 2 | C1-C2-C3-N4 -174°; C2-C3-N4-C5 78°; C3-N4-C5-O6 -3°; N4-C5-C7-C8 157°; C2-C3-C13-C14 -122° | 0.76 |
| 3 | C1-C2-C3-N4 -176°; C2-C3-N4-C5 148°; C3-N4-C5-O6 -9°; N4-C5-C7-C8 20°; C2-C3-C13-C14 -139° | 3.02 |
| 4 | C1-C2-C3-N4 -66°; C2-C3-N4-C5 144°; C3-N4-C5-O6 -8°; N4-C5-C7-C8 22°; C2-C3-C13-C14 -148° | 3.30 |
| 5 | C1-C2-C3-N4 -65°; C2-C3-N4-C5 122°; C3-N4-C5-O6 -5°; N4-C5-C7-C8 -159°; C2-C3-C13-C14 32° | 3.69 |